**Geometry and vibrations, calculated (isolated molecules, Å, at the energy minimum)**

**NC(=O)[C@H]1CNCCO1, C5H10N2O2**

Vibrational wavenumbers, cm⁻¹: 44, 128, 203, 262, 283, 330, 361, 437, 456, 502, 535, 597, 629, 725, 807, 862, 893, 943, 980, 1021, 1092, 1102, 1118, 1135, 1144, 1183, 1231, 1275, 1290, 1312, 1356, 1367, 1403, 1422, 1437, 1484, 1494, 1499, 1505, 1609, 1767, 2960, 2965, 3018, 3021, 3091, 3120, 3128, 3547, 3607, 3751
Zero-point energy: 102.1 kcal/mol
Entropy at 298.15 K (vibrations below 60 cm^-1 counted as 60): 375.9 J/(mol K)
Rotational constants (GHz): 3.338, 1.202, 0.946

19
NC(=O)[C@H]1CNCCO1 C5H10N2O2
N 1.4597 2.3179 0.7280
C 1.2575 1.6819 -0.4432
O 1.9166 1.8706 -1.4491
C 0.1174 0.6792 -0.4501
C 0.6058 -0.6738 -0.9350
N -0.5290 -1.5874 -0.9314
C -1.0640 -1.7175 0.4172
C -1.5187 -0.3493 0.8773
O -0.4394 0.5766 0.8520
H 2.2050 2.9854 0.7907
H 0.8925 2.0903 1.5225
H -0.6440 1.0481 -1.1468
H 1.0019 -0.5665 -1.9415
H 1.4170 -1.0026 -0.2690
H -0.2491 -2.4898 -1.2884
H -1.9153 -2.3976 0.4056
H -0.3203 -2.0988 1.1310
H -1.8724 -0.3760 1.9052
H -2.3212 0.0089 0.2249

**NC(=O)N1CCO[C@H](S)C1, C5H10N2O2S**

Vibrational wavenumbers, cm⁻¹: 73, 90, 134, 220, 248, 289, 332, 372, 414, 427, 439, 502, 526, 584, 605, 643, 732, 780, 784, 862, 909, 952, 990, 1024, 1047, 1101, 1114, 1143, 1171, 1248, 1274, 1297, 1314, 1333, 1370, 1375, 1411, 1417, 1475, 1476, 1498, 1510, 1632, 1740, 2667, 3031, 3035, 3043, 3112, 3120, 3144, 3156, 3582, 3695
Zero-point energy: 102.2 kcal/mol
Entropy at 298.15 K (vibrations below 60 cm^-1 counted as 60): 402.6 J/(mol K)
Rotational constants (GHz): 1.659, 1.030, 0.786

20
NC(=O)N1CCO[C@H](S)C1 C5H10N2O2S
N 1.9212 0.0785 1.8214
C 0.5587 0.2078 1.6141
O -0.1274 0.9241 2.3274
N 0.0480 -0.4962 0.5572
C 0.8248 -0.9478 -0.5871
C 0.5046 -0.0702 -1.7852
O -0.8889 -0.0565 -2.0468
C -1.6554 0.4107 -0.9545
S -1.4313 2.2026 -0.6527
C -1.3763 -0.4253 0.2871
H 2.3336 -0.8179 1.6312
H 2.1883 0.4680 2.7094
H 0.5618 -1.9853 -0.8056
H 1.8880 -0.8910 -0.3748
H 0.9742 -0.4570 -2.6867
H 0.8560 0.9488 -1.6003
H -2.6881 0.2782 -1.2664
H -0.8768 2.0898 0.5634
H -1.8811 -0.0219 1.1588
H -1.7338 -1.4393 0.0902

**N[C@H]1CN(F)CCO1, C4H9FN2O**

Vibrational wavenumbers, cm⁻¹: 163, 176, 286, 303, 329, 392, 432, 463, 478, 540, 613, 825, 842, 882, 931, 964, 1001, 1024, 1074, 1121, 1137, 1184, 1203, 1239, 1270, 1294, 1314, 1349, 1375, 1380, 1411, 1454, 1495, 1503, 1516, 1674, 3004, 3015, 3023, 3032, 3119, 3129, 3140, 3518, 3605
Zero-point energy: 90.4 kcal/mol
Entropy at 298.15 K (vibrations below 60 cm^-1 counted as 60): 348.6 J/(mol K)
Rotational constants (GHz): 3.406, 1.698, 1.212

17
N[C@H]1CN(F)CCO1 C4H9FN2O
N -0.5202 0.8712 -2.2185
C -0.2460 0.7624 -0.8255
C -1.1471 -0.2998 -0.2102
N -0.8383 -0.3849 1.2078
F -1.6267 -1.4861 1.6800
C 0.5393 -0.8054 1.3921
C 1.4041 0.2781 0.7730
O 1.1232 0.4185 -0.6067
H -0.2860 0.0055 -2.6864
H 0.0422 1.6022 -2.6303
H -0.4411 1.7274 -0.3475
H -2.1879 -0.0116 -0.3244
H -0.9690 -1.2584 -0.7122
H 0.7352 -0.8924 2.4587
H 0.7275 -1.7656 0.9008
H 1.2365 1.2269 1.2934
H 2.4543 0.0120 0.8558

**N[C@H]1CN(N)CCO1, C4H11N3O**

Vibrational wavenumbers, cm⁻¹: 164, 172, 272, 293, 309, 344, 393, 446, 455, 472, 540, 619, 824, 844, 891, 928, 960, 1003, 1030, 1066, 1122, 1138, 1161, 1187, 1220, 1224, 1271, 1298, 1309, 1356, 1359, 1382, 1397, 1420, 1457, 1484, 1498, 1504, 1666, 1673, 2915, 2946, 3011, 3022, 3100, 3111, 3119, 3378, 3510, 3553, 3596
Zero-point energy: 106.4 kcal/mol
Entropy at 298.15 K (vibrations below 60 cm^-1 counted as 60): 354.5 J/(mol K)
Rotational constants (GHz): 3.401, 1.731, 1.230

19
N[C@H]1CN(N)CCO1 C4H11N3O
N -0.8310 -0.1270 2.4916
C -0.1070 -0.4123 1.2957
C -0.9846 -0.1622 0.0820
N -0.2435 -0.4258 -1.1419
N -1.0235 -0.1756 -2.3066
C 0.9431 0.4104 -1.1946
C 1.7906 0.1325 0.0277
O 1.0667 0.3951 1.2190
H -0.2576 -0.3291 3.2991
H -1.0600 0.8582 2.5257
H 0.1974 -1.4643 1.3068
H -1.8506 -0.8212 0.1236
H -1.3367 0.8843 0.1156
H -1.6685 -0.9482 -2.4092
H -1.5832 0.6680 -2.1724
H 1.4883 0.1708 -2.1053
H 0.6755 1.4786 -1.2172
H 2.6641 0.7798 0.0469
H 2.1206 -0.9119 0.0135

**N[C@H]1CN([N+](=O)[O-])CCO1, C4H9N3O3**

Vibrational wavenumbers, cm⁻¹: 81, 102, 170, 229, 252, 310, 344, 364, 385, 454, 516, 560, 600, 725, 793, 826, 847, 885, 936, 992, 1010, 1028, 1095, 1137, 1144, 1189, 1225, 1241, 1279, 1305, 1330, 1343, 1360, 1386, 1408, 1424, 1459, 1493, 1501, 1510, 1617, 1675, 3006, 3010, 3025, 3026, 3128, 3154, 3173, 3519, 3608
Zero-point energy: 97.5 kcal/mol
Entropy at 298.15 K (vibrations below 60 cm^-1 counted as 60): 388.0 J/(mol K)
Rotational constants (GHz): 2.571, 0.974, 0.734

19
N[C@H]1CN([N+](=O)[O-])CCO1 C4H9N3O3
N 2.0362 -1.6887 -0.4265
C 0.7770 -1.0344 -0.5290
C 0.3603 -0.5449 0.8478
N -0.8811 0.2137 0.7302
N -1.4293 0.5853 1.9549
O -1.1232 -0.0849 2.9256
O -2.2069 1.5248 1.9494
C -0.8708 1.2815 -0.2638
C -0.4173 0.6796 -1.5765
O 0.8450 0.0568 -1.4459
H 2.3039 -2.0800 -1.3183
H 2.7528 -1.0295 -0.1521
H 0.0333 -1.7480 -0.8998
H 0.1980 -1.3934 1.5010
H 1.1583 0.0795 1.2664
H -1.8740 1.6838 -0.3555
H -0.1914 2.0837 0.0413
H -0.3103 1.4610 -2.3243
H -1.1606 -0.0459 -1.9249

**NC[C@H]1CN(C(N)=O)CCO1, C6H13N3O2**

Vibrational wavenumbers, cm⁻¹: 59, 79, 114, 144, 172, 241, 269, 299, 340, 349, 381, 416, 478, 505, 507, 585, 592, 658, 787, 794, 833, 872, 911, 938, 994, 1042, 1083, 1089, 1105, 1112, 1149, 1160, 1174, 1215, 1242, 1265, 1285, 1318, 1322, 1342, 1377, 1397, 1412, 1428, 1453, 1464, 1488, 1501, 1504, 1509, 1634, 1654, 1760, 2988, 2991, 3005, 3008, 3017, 3071, 3120, 3126, 3143, 3513, 3584, 3599, 3698
Zero-point energy: 131.0 kcal/mol
Entropy at 298.15 K (vibrations below 60 cm^-1 counted as 60): 429.5 J/(mol K)
Rotational constants (GHz): 2.332, 0.645, 0.524

24
NC[C@H]1CN(C(N)=O)CCO1 C6H13N3O2
N 1.2722 1.0658 -3.0627
C 1.2361 -0.0299 -2.1027
C 0.2910 0.3216 -0.9787
C 0.1192 -0.8246 0.0038
N -0.6981 -0.3895 1.1272
C -1.3500 -1.2812 1.9520
N -1.6582 -2.5094 1.3906
O -1.6342 -1.0212 3.1064
C -0.1925 0.8172 1.7667
C -0.0198 1.8945 0.7200
O 0.8343 1.4576 -0.3244
H 1.9356 0.8689 -3.7987
H 1.5902 1.9022 -2.5910
H 2.2116 -0.2704 -1.6633
H 0.8652 -0.9248 -2.6053
H -0.6883 0.5882 -1.3961
H 1.1066 -1.1510 0.3535
H -0.3483 -1.6598 -0.5110
H -2.3162 -3.0107 1.9628
H -1.8764 -2.5308 0.4104
H 0.7698 0.6164 2.2504
H -0.9009 1.1238 2.5303
H 0.4460 2.7760 1.1544
H -0.9951 2.1710 0.3053